Relaxed molecules, calculated positions (pm). Atoms in the order of the SMILES, hydrogens last

CO/C(CC#N)=N\CC(=O)O:

atom  x (pm)  y (pm)  z (pm)
C1    -128.1  4.3     157.4
O2    -84.8   39.3    25.8
C3    -23.9   -55.6   -48.4
C4    -68.3   -199.1  -33.6
C5    -212.4  -215.9  -53.0
N6    -326.5  -227.9  -66.9
N7    66.1    -28.2   -133.1
C8    112.3   108.9   -134.5
C9    189.2   144.2   -9.1
O10   198.5   77.6    90.3
O11   248.2   264.6   -22.6
H12   -168.3  95.6    199.9
H13   -43.2   -29.2   216.9
H14   -206.4  -71.3   155.0
H15   -14.1   -257.4  -107.5
H16   -42.1   -236.8  65.4
H17   30.9    181.2   -142.9
H18   178.5   123.6   -219.5
H19   294.3   281.9   60.4

Angles: C1–O2–C3 118°, O2–C3–C4 119°, O2–C3–N7 122°, C4–C3–N7 119°, C3–C4–C5 113°, C4–C5–N6 179°, C3–N7–C8 116°, N7–C8–C9 112°, C8–C9–O10 127°, C8–C9–O11 110°, O10–C9–O11 123°

O=C(CC(F)(F)F)OCS:

atom  x (pm)  y (pm)  z (pm)
O1    -4.5    86.1    -94.4
C2    -11.1   -0.2    -11.3
C3    -2.6    19.2    138.0
C4    -5.7    163.7   180.4
F5    -3.0    171.1   314.2
F6    98.8    232.4   134.9
F7    -116.7  225.3   139.7
O8    -26.4   -130.9  -38.7
C9    -31.1   -162.2  -178.5
S10   129.2   -160.5  -259.2
H11   -85.1   -32.8   186.3
H12   90.1    -25.3   174.0
H13   -68.3   -264.0  -183.4
H14   -98.9   -93.8   -228.5
H15   135.2   -27.7   -273.5

Angles: O1–C2–C3 126°, O1–C2–O8 124°, C3–C2–O8 109°, C2–C3–C4 114°, C3–C4–F5 109°, C3–C4–F6 113°, C3–C4–F7 112°, F5–C4–F6 107°, F5–C4–F7 107°, F6–C4–F7 108°, C2–O8–C9 115°, O8–C9–S10 114°

C=CO[C@@H](C#CC)/C=C/P(C)C:

atom  x (pm)  y (pm)  z (pm)
C1    218.7   7.8     -365.2
C2    86.7    -10.6   -367.2
O3    3.7     -35.7   -262.7
C4    64.7    -52.4   -134.6
C5    111.3   74.7    -79.0
C6    149.3   179.5   -33.1
C7    195.1   307.0   21.1
C8    -38.1   -122.0  -49.7
C9    -78.0   -82.8   71.3
P10   -202.6  -175.5  165.0
C11   -315.8  -36.0   204.9
C12   -114.9  -185.9  326.5
H13   268.8   24.9    -459.0
H14   277.6   8.8     -274.8
H15   29.9    -7.3    -459.0
H16   150.6   -119.5  -147.1
H17   160.5   389.3   -41.2
H18   303.7   310.5   25.1
H19   156.7   322.0   121.9
H20   -79.4   -211.5  -94.9
H21   -35.7   7.8     114.3
H22   -367.7  -4.6    114.6
H23   -390.2  -69.6   277.1
H24   -262.0  49.2    246.6
H25   -77.1   -88.8   358.5
H26   -31.9   -255.8  318.6
H27   -184.0  -223.5  402.1

Angles: C1–C2–O3 128°, C2–O3–C4 117°, O3–C4–C5 112°, O3–C4–C8 106°, C5–C4–C8 114°, C4–C5–C6 180°, C5–C6–C7 179°, C4–C8–C9 126°, C8–C9–P10 122°, C9–P10–C11 98°, C9–P10–C12 99°, C11–P10–C12 98°

O=C1[C@H](C(F)F)CC[C@@H]1[C@H]1CO1:

atom  x (pm)  y (pm)  z (pm)
O1    -158.3  -182.8  -43.1
C2    -63.0   -120.8  -3.0
C3    -51.1   -58.7   136.0
C4    -182.8  -1.4    181.1
F5    -171.6  46.7    307.7
F6    -217.0  103.8   101.7
C7    64.3    40.7    123.9
C8    156.1   -21.1   17.0
C9    62.8    -89.3   -83.1
C10   22.9    -5.8    -202.7
C11   31.0    140.1   -206.1
O12   128.2   59.1    -273.3
H13   -25.3   -139.9  204.5
H14   -264.2  -73.3   178.0
H15   115.4   56.8    218.5
H16   25.3    136.7   90.4
H17   220.3   -96.1   63.1
H18   220.9   52.0    -30.8
H19   103.7   -182.9  -121.6
H20   -50.7   -53.5   -266.5
H21   -35.5   195.2   -271.3
H22   68.8    194.2   -120.4

Angles: O1–C2–C3 125°, O1–C2–C9 126°, C3–C2–C9 109°, C2–C3–C4 111°, C2–C3–C7 105°, C4–C3–C7 116°, C3–C4–F5 110°, C3–C4–F6 110°, F5–C4–F6 107°, C3–C7–C8 104°, C7–C8–C9 106°, C2–C9–C8 105°, C2–C9–C10 108°, C8–C9–C10 116°, C9–C10–C11 124°, C9–C10–O12 117°, C11–C10–O12 60°, C10–C11–O12 59°, C10–O12–C11 62°

CC(=O)Oc1cc(CC#N)on1:

atom  x (pm)  y (pm)  z (pm)
C1    298.9   4.9     -247.1
C2    162.0   6.6     -187.4
O3    58.9    -17.6   -242.9
O4    170.7   41.1    -54.8
C5    57.3    47.5    19.8
C6    -65.2   -23.5   8.4
C7    -134.0  20.7    116.1
C8    -270.3  -9.3    168.6
C9    -266.5  -91.4   289.9
N10   -264.2  -156.7  385.2
O11   -61.4   109.4   185.9
N12   61.7    126.4   123.8
H13   360.2   -68.4   -195.1
H14   291.7   -20.1   -352.3
H15   345.5   102.2   -234.2
H16   -95.9   -92.8   -67.3
H17   -326.9  -62.3   92.2
H18   -322.6  83.6    191.0

Angles: C1–C2–O3 127°, C1–C2–O4 109°, O3–C2–O4 124°, C2–O4–C5 119°, O4–C5–C6 131°, O4–C5–N12 116°, C6–C5–N12 113°, C5–C6–C7 102°, C6–C7–C8 133°, C6–C7–O11 111°, C8–C7–O11 116°, C7–C8–C9 112°, C8–C9–N10 180°, C7–O11–N12 109°, C5–N12–O11 105°

O=C(O)[C@H]1CC[C@@H](C(F)(F)F)CC1:

atom  x (pm)  y (pm)  z (pm)
O1    -283.4  31.3    21.8
C2    -209.8  -36.9   88.4
O3    -241.3  -163.5  122.9
C4    -76.8   6.5     146.2
C5    32.3    -98.8   124.9
C6    71.1    -110.2  -22.0
C7    116.8   25.5    -75.5
C8    158.7   15.2    -220.0
F9    58.2    -24.2   -299.3
F10   202.4   132.6   -267.7
F11   258.4   -73.0   -236.5
C12   7.9     131.1   -57.4
C13   -33.9   141.4   89.1
H14   -328.1  -180.9  84.4
H15   -94.8   16.4    253.6
H16   -0.3    -195.4  163.1
H17   119.8   -68.6   183.1
H18   150.1   -184.1  -34.2
H19   -14.6   -144.5  -80.5
H20   206.8   56.6    -21.5
H21   -78.7   104.5   -118.0
H22   43.6    227.9   -92.3
H23   50.3    177.8   148.6
H24   -114.8  213.6   99.1

Angles: O1–C2–O3 122°, O1–C2–C4 126°, O3–C2–C4 112°, C2–C4–C5 112°, C2–C4–C13 111°, C5–C4–C13 111°, C4–C5–C6 112°, C5–C6–C7 110°, C6–C7–C8 111°, C6–C7–C12 111°, C8–C7–C12 111°, C7–C8–F9 112°, C7–C8–F10 112°, C7–C8–F11 112°, F9–C8–F10 107°, F9–C8–F11 107°, F10–C8–F11 107°, C7–C12–C13 111°, C4–C13–C12 112°